# Reaction enthalpies from bond strengths (computed, isolated molecules, 298.15 K, bond dissociation enthalpies in kJ/mol, from a machine-learned potential, ±2 kJ/mol)

CC(=O)Nc1ccc(CN)[nH]1 + CCl (chloromethane) -> C (methane) + CC(=O)Nc1ccc(C(N)Cl)[nH]1
Broken: H-C in CC(=O)Nc1ccc(CN)[nH]1 343, C-Cl in CCl (chloromethane) 350
Formed: H-C in C (methane) 438, C-Cl in CC(=O)Nc1ccc(C(N)Cl)[nH]1 299
ΔH = 693 - 737 = -44 kJ/mol

CC(=O)Nc1ccc([N+](=O)[O-])[nH]1 + CCl (chloromethane) -> CNC(C)=O (N-methylacetamide) + O=[N+]([O-])c1ccc(Cl)[nH]1
Broken: N-C in CC(=O)Nc1ccc([N+](=O)[O-])[nH]1 499, C-Cl in CCl (chloromethane) 350
Formed: N-C in CNC(C)=O (N-methylacetamide) 394, C-Cl in O=[N+]([O-])c1ccc(Cl)[nH]1 422
ΔH = 849 - 816 = 33 kJ/mol

CC(=O)Oc1ccc(N)[nH]1 + [H][H] (hydrogen) -> Nc1ccc(OC=O)[nH]1 + C (methane)
Broken: C-C in CC(=O)Oc1ccc(N)[nH]1 402, H-H in [H][H] (hydrogen) 435
Formed: C-H in Nc1ccc(OC=O)[nH]1 421, C-H in C (methane) 438
ΔH = 837 - 859 = -22 kJ/mol

CC(=O)c1ccc(-c2ccccc2)[nH]1 + C (methane) -> CC(C)=O (acetone) + c1ccc(-c2ccc[nH]2)cc1
Broken: C-C in CC(=O)c1ccc(-c2ccccc2)[nH]1 465, C-H in C (methane) 438
Formed: C-C in CC(C)=O (acetone) 352, C-H in c1ccc(-c2ccc[nH]2)cc1 501
ΔH = 903 - 853 = 50 kJ/mol

CC(=O)c1ccc(C(=O)O)[nH]1 + CCl (chloromethane) -> Cc1ccc(C(=O)O)[nH]1 + CC(=O)Cl (acetyl chloride)
Broken: C-C in CC(=O)c1ccc(C(=O)O)[nH]1 454, C-Cl in CCl (chloromethane) 350
Formed: C-C in Cc1ccc(C(=O)O)[nH]1 468, C-Cl in CC(=O)Cl (acetyl chloride) 352
ΔH = 804 - 820 = -16 kJ/mol